## Calculated bond dissociation enthalpies (gas phase, 298.15 K, ±2 kJ/mol)

### CP(C)c1nnccc1C#Cc1c(S)coc1C=O

bond	radicals formed	bond dissociation enthalpy (kJ/mol)
C-P	methyl radical, [CH3] + C[P]c1nnccc1C#Cc1c(S)coc1C=O	302
S-H	CP(C)c1nnccc1C#Cc1c([S])coc1C=O + hydrogen atom, [H]	343
C-P	C[P]C + O=Cc1occ(S)c1C#Cc1[c]nncc1	359
C-H	CP(C)c1nnccc1C#Cc1c(S)coc1[C]=O + hydrogen atom, [H]	383
C-S	CP(C)c1nnccc1C#Cc1[c]coc1C=O + sulfanyl radical, [SH]	409
C-H	[CH2]P(C)c1nnccc1C#Cc1c(S)coc1C=O + hydrogen atom, [H]	413
C-C	CP(C)c1nnccc1C#Cc1[c]occ1S + formyl radical, [CH]=O	444
C-H	CP(C)c1nn[c]cc1C#Cc1c(S)coc1C=O + hydrogen atom, [H]	456
C-H	CP(C)c1nnc[c]c1C#Cc1c(S)coc1C=O + hydrogen atom, [H]	473
C-H	CP(C)c1nnccc1C#Cc1c(S)[c]oc1C=O + hydrogen atom, [H]	506
C-C	CP(C)c1[c]ccnn1 + [C]#Cc1c(S)coc1C=O	580
C-C	[C]#Cc1ccnnc1P(C)C + O=Cc1[c]c(S)co1	636

### CP(C)c1nnccc1C(F)(F)F

bond	radicals formed	bond dissociation enthalpy (kJ/mol)
C-P	methyl radical, [CH3] + C[P]c1nnccc1C(F)(F)F	299
C-P	C[P]C + FC(F)(F)c1[c]nncc1	340
C-H	[CH2]P(C)c1nnccc1C(F)(F)F + hydrogen atom, [H]	413
C-C	CP(C)c1[c]ccnn1 + F[C](F)F	433
C-H	CP(C)c1nn[c]cc1C(F)(F)F + hydrogen atom, [H]	457
C-H	CP(C)c1nnc[c]c1C(F)(F)F + hydrogen atom, [H]	471
C-F	CP(C)c1nnccc1[C](F)F + fluorine atom, [F]	488

### CP(C)c1nnn[nH]1

bond	radicals formed	bond dissociation enthalpy (kJ/mol)
C-P	methyl radical, [CH3] + C[P]c1nnn[nH]1	302
C-P	C[P]C + [c]1nnn[nH]1	405
C-H	[CH2]P(C)c1nnn[nH]1 + hydrogen atom, [H]	417
N-H	CP(C)C1=NN=N[N]1 + hydrogen atom, [H]	426